Conformers (computed, isolated molecules, atoms numbered as in the SMILES, hydrogens last, machine-learned potential, ±0.4 kJ/mol)

**CCCNCC(=O)OC**

conformer	shape	ΔE (kJ/mol)
1	C1-C2-C3-N4 -64°; C2-C3-N4-C5 -177°; C3-N4-C5-C6 70°; N4-C5-C6-O7 18°; C5-C6-O8-C9 -177°	0.0
2	C1-C2-C3-N4 64°; C2-C3-N4-C5 -180°; C3-N4-C5-C6 163°; N4-C5-C6-O7 -24°; C5-C6-O8-C9 177°	3.0
3	C1-C2-C3-N4 59°; C2-C3-N4-C5 71°; C3-N4-C5-C6 156°; N4-C5-C6-O7 -22°; C5-C6-O8-C9 177°	3.8
4	C1-C2-C3-N4 -178°; C2-C3-N4-C5 -59°; C3-N4-C5-C6 86°; N4-C5-C6-O7 20°; C5-C6-O8-C9 -176°	4.8
5	C1-C2-C3-N4 -67°; C2-C3-N4-C5 -65°; C3-N4-C5-C6 88°; N4-C5-C6-O7 23°; C5-C6-O8-C9 -176°	5.1

**CCCNCC(C)=O**

conformer	shape	ΔE (kJ/mol)
1	C1-C2-C3-N4 63°; C2-C3-N4-C5 -179°; C3-N4-C5-C6 73°; N4-C5-C6-C7 -167°	0.0
2	C1-C2-C3-N4 -63°; C2-C3-N4-C5 -178°; C3-N4-C5-C6 74°; N4-C5-C6-C7 -168°	0.1
3	C1-C2-C3-N4 -180°; C2-C3-N4-C5 -177°; C3-N4-C5-C6 158°; N4-C5-C6-C7 162°	0.3
4	C1-C2-C3-N4 -60°; C2-C3-N4-C5 -71°; C3-N4-C5-C6 -152°; N4-C5-C6-C7 -164°	1.3
5	C1-C2-C3-N4 64°; C2-C3-N4-C5 83°; C3-N4-C5-C6 76°; N4-C5-C6-C7 -169°	2.5

**CCCNCC(N)=O**

conformer	shape	ΔE (kJ/mol)
1	C1-C2-C3-N4 179°; C2-C3-N4-C5 179°; C3-N4-C5-C6 83°; N4-C5-C6-N7 20°; C5-C6-N7-H19 0°	0.0
2	C1-C2-C3-N4 -63°; C2-C3-N4-C5 178°; C3-N4-C5-C6 -83°; N4-C5-C6-N7 -20°; C5-C6-N7-H19 -177°	0.2
3	C1-C2-C3-N4 -64°; C2-C3-N4-C5 -178°; C3-N4-C5-C6 83°; N4-C5-C6-N7 20°; C5-C6-N7-H19 0°	0.9
4	C1-C2-C3-N4 180°; C2-C3-N4-C5 176°; C3-N4-C5-C6 169°; N4-C5-C6-N7 -17°; C5-C6-N7-H19 -174°	2.6
5	C1-C2-C3-N4 -63°; C2-C3-N4-C5 179°; C3-N4-C5-C6 169°; N4-C5-C6-N7 -18°; C5-C6-N7-H19 -5°	3.5